## Conformers (calculated, isolated molecules, atoms numbered as in the SMILES, hydrogens last, from a machine-learned potential, ±0.004 eV)

### CC[C@@H]1N[C@@H]2CCCC[C@@]12SCNc1ccc(Cl)c(C(F)(F)F)c1

conformer: shape, ΔE (eV)
1: C1-C2-C3-N4 173°; C9-C10-S11-C12 -161°; C10-S11-C12-N13 175°; S11-C12-N13-C14 68°; C12-N13-C14-C15 -167°; N4 on C5 equatorial; S11 on C10 axial; C3 on C10 equatorial, 0.000
2: C1-C2-C3-N4 -63°; C9-C10-S11-C12 -161°; C10-S11-C12-N13 179°; S11-C12-N13-C14 -67°; C12-N13-C14-C15 165°; N4 on C5 equatorial; S11 on C10 axial; C3 on C10 equatorial, 0.017
3: C1-C2-C3-N4 -176°; C9-C10-S11-C12 67°; C10-S11-C12-N13 -154°; S11-C12-N13-C14 67°; C12-N13-C14-C15 -156°; N4 on C5 equatorial; S11 on C10 axial; C3 on C10 equatorial, 0.054
4: C1-C2-C3-N4 -172°; C9-C10-S11-C12 36°; C10-S11-C12-N13 67°; S11-C12-N13-C14 177°; C12-N13-C14-C15 17°; N4 on C5 equatorial; S11 on C10 axial; C3 on C10 equatorial, 0.059
5: C1-C2-C3-N4 -63°; C9-C10-S11-C12 61°; C10-S11-C12-N13 -93°; S11-C12-N13-C14 -171°; C12-N13-C14-C15 -18°; N4 on C5 equatorial; S11 on C10 axial; C3 on C10 equatorial, 0.064

### Cc1ccc(CSCC2CC2)cc1

1: C4-C5-C6-S7 -137°; C5-C6-S7-C8 59°; C6-S7-C8-C9 70°; S7-C8-C9-C10 -164°, 0.000
2: C4-C5-C6-S7 66°; C5-C6-S7-C8 58°; C6-S7-C8-C9 66°; S7-C8-C9-C10 79°, 0.017
3: C4-C5-C6-S7 110°; C5-C6-S7-C8 -61°; C6-S7-C8-C9 -176°; S7-C8-C9-C10 -150°, 0.024
4: C4-C5-C6-S7 110°; C5-C6-S7-C8 -61°; C6-S7-C8-C9 179°; S7-C8-C9-C10 -151°, 0.026
5: C4-C5-C6-S7 68°; C5-C6-S7-C8 60°; C6-S7-C8-C9 -175°; S7-C8-C9-C10 -153°, 0.034

### O=C(O)N(CCO)c1cccs1

1: O1-C2-O3-H13 -1°; O1-C2-N4-C5 176°; C2-N4-C5-C6 86°; N4-C5-C6-O7 66°; C5-C6-O7-H18 -64°, 0.000
2: O1-C2-O3-H13 1°; O1-C2-N4-C5 -179°; C2-N4-C5-C6 -91°; N4-C5-C6-O7 -176°; C5-C6-O7-H18 -73°, 0.034
3: O1-C2-O3-H13 -1°; O1-C2-N4-C5 174°; C2-N4-C5-C6 84°; N4-C5-C6-O7 68°; C5-C6-O7-H18 -167°, 0.050
4: O1-C2-O3-H13 -1°; O1-C2-N4-C5 -180°; C2-N4-C5-C6 88°; N4-C5-C6-O7 177°; C5-C6-O7-H18 180°, 0.096
5: O1-C2-O3-H13 1°; O1-C2-N4-C5 179°; C2-N4-C5-C6 -87°; N4-C5-C6-O7 -177°; C5-C6-O7-H18 76°, 0.101

### C=C[C@@H]1NCNc2cnnc(NO)c21

1: C1-C2-C3-N4 119°; N10-C11-N12-O13 -10°; C11-N12-O13-H25 4°; hydrogen bond O13-H···N10 1.88 Å, 0.000
2: C1-C2-C3-N4 125°; N10-C11-N12-O13 140°; C11-N12-O13-H25 120°, 0.077
3: C1-C2-C3-N4 -110°; N10-C11-N12-O13 -12°; C11-N12-O13-H25 7°; hydrogen bond O13-H···N10 1.87 Å, 0.089
4: C1-C2-C3-N4 123°; N10-C11-N12-O13 16°; C11-N12-O13-H25 -11°; hydrogen bond O13-H···N10 1.87 Å, 0.097
5: C1-C2-C3-N4 -14°; N10-C11-N12-O13 129°; C11-N12-O13-H25 132°, 0.108

### C=Cc1c[nH]c2cc(S(C)(=O)=O)ccc12

1: C1-C2-C3-C4 -171°; C7-C8-S9-C10 99°, 0.000
2: C1-C2-C3-C4 -2°; C7-C8-S9-C10 95°, 0.028

### O=[N+]([O-])COc1cccc(Br)c1

1: O1-N2-C4-O5 -173°; N2-C4-O5-C6 78°; C4-O5-C6-C7 -10°, 0.000
2: O1-N2-C4-O5 173°; N2-C4-O5-C6 -77°; C4-O5-C6-C7 -174°, 0.003
3: O1-N2-C4-O5 176°; N2-C4-O5-C6 175°; C4-O5-C6-C7 4°, 0.152
4: O1-N2-C4-O5 -90°; N2-C4-O5-C6 -179°; C4-O5-C6-C7 180°, 0.195
5: O1-N2-C4-O5 90°; N2-C4-O5-C6 180°; C4-O5-C6-C7 -1°, 0.204